**Loss of hydrogen from the alcohol by substituent (computed, gas phase, 298.15 K, ±0.4 kcal/mol)**

substituent,molecule,product,reaction enthalpy (kcal/mol)
amino,NCC(O)S,NCC(=O)S + [H][H],11.1
fluoro,OC(S)CF,O=C(S)CF + [H][H],11.4
methoxy,COCC(O)S,COCC(=O)S + [H][H],11.0
methoxycarbonyl,COC(=O)CC(O)S,COC(=O)CC(=O)S + [H][H],12.9
bromo,OC(S)CBr,O=C(S)CBr + [H][H],12.6